Vibrations of O/N=C/[C@H]1CCC[C@H]2CSCN[C@@H]2C1, C10H18N2OS (calculated, gas phase, harmonic)

Harmonic vibrations (cm^-1): 46, 84, 95, 110, 157, 176, 224, 241, 259, 299, 315, 339, 358, 393, 420, 426, 436, 472, 496, 521, 613, 712, 723, 756, 769, 805, 821, 850, 884, 913, 918, 940, 954, 966, 1006, 1023, 1054, 1063, 1073, 1088, 1128, 1130, 1139, 1170, 1182, 1204, 1242, 1248, 1274, 1283, 1285, 1304, 1309, 1313, 1340, 1342, 1353, 1359, 1390, 1398, 1399, 1417, 1430, 1437, 1476, 1484, 1490, 1491, 1496, 1501, 1512, 1702, 2954, 3007, 3014, 3017, 3025, 3027, 3036, 3042, 3059, 3068, 3070, 3070, 3091, 3097, 3102, 3130, 3522, 3845
Zero-point energy: 176.1 kcal/mol
Entropy at 298.15 K (vibrations below 60 cm^-1 counted as 60): 479.5 J/(mol K)
Rotational constants (GHz): 1.275, 0.312, 0.265